Electron affinities of radicals, calculated (isolated molecules, 298.15 K, ±1.9 kJ/mol)

| radical | anion | electron affinity (kJ/mol) |
| --- | --- | --- |
| C#CCCC[S] | C#CCCC[S-] | 211.8 |
| C#CC(O)[CH]C(C)=O | C#CC(O)[CH-]C(C)=O | 233.0 |
| C#CC(O)CC([CH2])=O | C#CC(O)CC([CH2-])=O | 243.3 |
| C#CC([O])CC(C)=O | C#CC([O-])CC(C)=O | 265.4 |
| [C]#CCCCS | [C-]#CCCCS | 302.3 |
| [C]#CC(O)CC(C)=O | [C-]#CC(O)CC(C)=O | 332.2 |